## Arch cut from table salt, Na23Cl23, heated, 1.5 ps at each temperature, calculated

temperature (K): 300, 700, 1100, 1600, 2200
bonds left from before heating: 100%, 84%, 62%, 42%, 24%
pieces: 1, 1, 1, 1, 1
outcome: bends but holds, rearranges, loses its order, loses its order, loses its order


## Boat cut from copper, Cu36

Root-mean-square spreads of the atoms along three axes (Å): as cut 3.7 × 2.9 × 1.1, relaxed 2.5 × 2.2 × 1.4

Energy released: 13.6 eV, error not measured

As cut (Å):
Cu (-5.40, 0.01, 1.78); Cu (-3.58, -1.77, -1.78); Cu (-3.60, -1.78, 1.81); Cu (-3.60, 0.02, 0.00); Cu (-3.60, 1.78, 1.80); Cu (-1.82, -1.81, -0.03); Cu (-1.84, 0.01, -1.81); Cu (-1.81, 0.00, 1.82); Cu (0.01, -1.80, -1.82); Cu (0.03, -1.78, 1.78); Cu (-0.01, -1.79, 5.39); Cu (-0.01, -1.79, 9.00); Cu (-0.03, -0.00, 0.00); Cu (0.03, 0.00, 3.60); Cu (-0.01, 0.01, 7.19); Cu (0.01, 0.02, 10.75); Cu (0.01, 1.80, 1.80); Cu (1.82, -1.80, -0.02); Cu (1.83, -1.76, 3.58); Cu (1.81, -1.80, 7.17); Cu (1.83, -1.81, 10.75); Cu (1.82, 0.01, -1.79); Cu (1.81, 0.02, 1.83); Cu (1.81, 0.01, 5.38); Cu (1.82, 0.03, 8.99); Cu (3.58, -1.83, -1.79); Cu (3.60, -1.80, 1.79); Cu (3.55, -1.80, 5.37); Cu (3.59, 0.02, -0.01); Cu (3.58, 0.00, 7.18); Cu (3.60, 1.80, 1.80); Cu (5.37, -1.85, 0.00); Cu (5.37, 0.02, -1.77); Cu (5.39, -0.01, 1.78); Cu (5.36, -0.04, 5.36); Cu (7.16, -1.81, 1.80)

Relaxed (Å):
Cu (-1.75, 0.64, 3.43); Cu (-2.04, -0.79, -0.66); Cu (-2.21, -1.78, 3.36); Cu (-2.86, -0.27, 1.53); Cu (-1.23, 1.88, 1.32); Cu (-1.51, -2.40, 1.07); Cu (-0.38, 0.92, -0.87); Cu (-0.41, -0.29, 1.27); Cu (0.26, -1.58, -0.68); Cu (-0.60, -3.59, 3.02); Cu (-0.67, -2.62, 5.23); Cu (-0.43, -1.19, 7.14); Cu (1.33, 1.57, 0.74); Cu (0.20, -1.18, 3.50); Cu (-2.20, -0.65, 5.54); Cu (-1.29, 1.02, 7.23); Cu (0.55, 1.36, 3.01); Cu (0.93, -2.57, 1.48); Cu (1.67, -3.08, 3.84); Cu (1.53, -1.61, 5.77); Cu (1.31, 0.52, 7.07); Cu (1.88, 0.20, -1.31); Cu (2.01, -0.46, 2.06); Cu (2.18, 0.45, 4.58); Cu (-0.15, 0.52, 5.23); Cu (2.62, -1.76, -0.08); Cu (3.33, -2.58, 2.12); Cu (3.64, -1.62, 4.37); Cu (3.59, 0.54, 0.38); Cu (3.50, -0.36, 6.46); Cu (3.02, 1.67, 2.59); Cu (4.96, -1.59, 0.56); Cu (4.14, -0.73, -1.61); Cu (4.49, -0.28, 2.49); Cu (4.53, 0.79, 4.57); Cu (5.55, -2.36, 2.95)


## Horse cut from germanium, Ge60H70, heated, 1.5 ps at each temperature

| temperature (K) | bonds left from before heating | pieces | outcome |
| --- | --- | --- | --- |
| 300 | 100% | 1 | holds its shape |
| 700 | 100% | 1 | holds its shape |
| 1100 | 100% | 1 | holds its shape |
| 1600 | 100% | 1 | holds its shape |
| 2200 | 91% | 2 | loses a piece |

Pieces at the end of 2200 K: Ge60H69 and H


## Stick-man cut from zinc sulfide, Zn14S14

Root-mean-square spreads of the atoms along three axes (Å): as cut 5.7 × 2.3 × 1.2, relaxed 3.6 × 1.8 × 1.5

Energy released: 21.1 eV, ±2%

As cut (Å):
S (-4.02, -1.35, -6.71); S (-1.34, -1.33, -4.01); S (-1.35, -1.35, 1.35); S (-1.34, -1.37, 6.75); Zn (0.01, -2.69, -2.68); Zn (-0.01, -2.70, 2.70); Zn (0.01, -2.65, 8.06); Zn (-0.04, -0.01, -5.37); Zn (-0.03, -0.02, 0.05); Zn (0.02, 0.03, 5.39); S (1.37, -1.37, -6.74); S (1.31, -1.33, -1.37); S (1.35, -1.32, 4.06); S (1.33, -1.34, 9.42); S (1.36, 1.33, 1.33); S (1.33, 1.35, 6.72); Zn (2.68, -2.72, -5.36); Zn (2.72, -2.70, 5.41); Zn (2.72, 0.01, -8.08); Zn (2.67, -0.02, -2.69); Zn (2.72, 0.00, 2.72); Zn (2.68, -0.02, 8.06); S (4.03, -1.35, -4.00); S (4.03, -1.37, 6.71); S (4.05, 1.33, -6.73); Zn (5.37, -2.67, 8.07); Zn (5.37, 0.02, -5.39); S (6.72, -1.34, 9.40)

Relaxed (Å):
S (-0.30, -1.02, -2.40); S (-1.36, -2.75, -3.06); S (-1.39, -0.36, 1.38); S (-1.21, -0.42, 5.35); Zn (0.66, -3.82, -1.98); Zn (-0.61, -1.36, 3.23); Zn (1.10, -0.98, 5.51); Zn (0.55, -2.67, -4.25); Zn (0.05, -1.47, -0.12); Zn (-0.36, 1.41, 4.58); S (2.40, -2.09, -5.37); S (0.66, -3.68, 0.26); S (1.33, -2.39, 3.76); S (2.45, 0.64, 6.27); S (2.04, -0.09, 0.48); S (0.89, 2.56, 3.20); Zn (2.73, -3.08, -3.07); Zn (2.95, -1.37, 2.39); Zn (2.62, -0.17, -4.37); Zn (2.80, -2.82, 0.24); Zn (0.40, 1.03, 1.56); Zn (2.67, 1.35, 4.08); S (4.17, -2.25, -1.52); S (4.41, 0.17, 3.29); S (3.02, 1.43, -3.04); Zn (4.34, -0.57, 5.48); Zn (3.24, -0.14, -1.51); S (5.44, -2.02, 6.65)